Computed enthalpies of isomers (isolated molecules, 298.15 K)

**C15H18F3NO3S (±0.3 kcal/mol)**

isomer                                                enthalpy above the lowest of these (kcal/mol)
CSc1ccccc1[C@@](O)(C=O)[C@H]1CNC[C@@H](OC(F)(F)F)C1   1.4
CSc1ccccc1[C@@](O)(C=O)[C@@H]1CNC[C@@H](OC(F)(F)F)C1  0.0
CSc1ccccc1[C@@](O)(C=O)[C@@H]1CNC[C@H](OC(F)(F)F)C1   0.6
CSc1ccccc1[C@@](O)(C=O)[C@H]1CNC[C@H](OC(F)(F)F)C1    3.7

**C7H5NO (±0.19 kcal/mol)**

isomer                  enthalpy above the lowest of these (kcal/mol)
C#C[C@@H](C=O)/C=C\C#N  0.2
C#C[C@@H](C=O)/C=C/C#N  0.0

**C10H11F (±0.2 kcal/mol)**

isomer                       enthalpy above the lowest of these (kcal/mol)
C[C@@H]1C[C@H]1c1ccc(F)cc1   0.0
C[C@@H]1C[C@@H]1c1ccc(F)cc1  0.9

**C7H14N4O2S (±0.2 kcal/mol)**

isomer                             enthalpy above the lowest of these (kcal/mol)
CCO[C@@H](O)[C@H](Cc1nnn[nH]1)SC   0.0
CCO[C@@H](O)[C@@H](Cc1nnn[nH]1)SC  1.3

**C9H13P (±0.5 kcal/mol)**

isomer               enthalpy above the lowest of these (kcal/mol)
C[P@@H]Cc1ccc(C)cc1  3.5
CP(C)Cc1ccccc1       0.0
CCC[P@@H]c1ccccc1    8.5
C[P@@H]CCc1ccccc1    6.9

**C12H14O2 (±0.2 kcal/mol)**

isomer                  enthalpy above the lowest of these (kcal/mol)
C=C(CO/C=C\C)Oc1ccccc1  0.2
C=C(CO/C=C/C)Oc1ccccc1  0.0

**C9H8N2O3 (±0.6 kcal/mol)**

isomer                                enthalpy above the lowest of these (kcal/mol)
O=C/C=N/Cc1ccc([N+](=O)[O-])cc1       31.3
C=NC(=O)Cc1ccc([N+](=O)[O-])cc1       21.6
NC(=O)/C=C/c1ccc([N+](=O)[O-])cc1     4.1
O=C[C@@H](/C=C/c1ccncc1)[N+](=O)[O-]  35.3
O=CC/N=C/c1ccc([N+](=O)[O-])cc1       28.4
CC(=O)/N=C/c1ccc([N+](=O)[O-])cc1     13.1
N#CCCC(=O)O/N=C\c1ccco1               0.0
O=[N+]([O-])c1ccc(/N=C/C=C\O)cc1      22.3

**C16H26N4O2S2 (±0.3 kcal/mol)**

isomer                                                                      enthalpy above the lowest of these (kcal/mol)
NN[C@@H]1CC[C@@H]2[C@@H](/N=C/[C@H]3OCC[C@H]4CC[C@]4(/C=N\O)S3)C[C@@H]2S1   0.0
NN[C@@H]1CC[C@@H]2[C@H](/N=C/[C@H]3OCC[C@@H]4CC[C@]4(/C=N/O)S3)C[C@H]2S1    0.5
NN[C@@H]1CC[C@@H]2[C@H](/N=C/[C@@H]3OCC[C@@H]4CC[C@@]4(/C=N/O)S3)C[C@H]2S1  2.6
NN[C@@H]1CC[C@@H]2[C@@H](/N=C/[C@H]3OCC[C@@H]4CC[C@@]4(/C=N/O)S3)C[C@H]2S1  3.1